Electron affinities of radicals (calculated, gas phase, 298.15 K, ±0.5 kcal/mol):

radical: anion, electron affinity (kcal/mol)
C[N]C1CCC1(Br)SC: C[N-]C1CCC1(Br)SC, 32.4